Conformers of CN1[C@H]2[C@@H](C#N)[C@H]2C[C@@H]1C(N)=O, computed (gas phase, atoms numbered as in the SMILES, hydrogens last, ±0.1 kcal/mol)

conformer,shape,relative energy (kcal/mol)
1,C8-C9-C10-N11 -102°; C9-C10-N11-H22 -1°,0.00
2,C8-C9-C10-N11 148°; C9-C10-N11-H22 -13°,3.26
3,C8-C9-C10-N11 164°; C9-C10-N11-H22 177°,6.53